Computed isomers (gas phase, 298.15 K):

C11H15F3N2OS (±0.8 kcal/mol)

isomer: relative enthalpy (kcal/mol)
CS[C@@]1(CCc2cn[nH]c2C)C[C@@H]1OC(F)(F)F: 2.2
CC(C)(CS)c1ccc(N)c(NOC(F)(F)F)c1: 0.0

C7H14N2O3 (±0.2 kcal/mol)

CN(C)CC(=O)O/N=C/CCO: 0.3
CN(C)CC(=O)O/N=C\CCO: 0.0

C8H12O4 (±0.2 kcal/mol)

CC[C@@H]1C(=O)OC[C@H]1OC(C)=O: 0.8
CC[C@@H]1C(=O)OC[C@@H]1OC(C)=O: 0.0

C7H7NO3 (±0.2 kcal/mol)

C#CCC(=O)/C=C/C[N+](=O)[O-]: 0.4
C#CCC(=O)/C=C\C[N+](=O)[O-]: 0.0

C9H20N2O3S2 (±0.3 kcal/mol)

CS[C@@]1(S(N)(=O)=O)CCC[C@@H]1[C@H](C)CNO: 8.2
CS[C@@]1(S(N)(=O)=O)CCC[C@H]1[C@@H](C)CNO: 5.2
CS[C@@]1(S(N)(=O)=O)CCC[C@@H]1[C@@H](C)CNO: 2.8
CS[C@@]1(S(N)(=O)=O)CCC[C@H]1[C@H](C)CNO: 0.0

C19H27N3O2 (±0.3 kcal/mol)

C[C@@](CCO)(c1cccc2cc(NN)cnc12)[C@H]1CCCCOC1: 2.3
C[C@@](CCO)(c1cccc2cc(NN)cnc12)[C@@H]1CCCCOC1: 0.0